Proton affinities, calculated (gas phase, 298.15 K, ±2 kJ/mol)

C=CN1CCOC(C=O)C1:

ion formed,atom,proton affinity (kJ/mol)
C=C[NH+]1CCOC(C=O)C1,N,917
C=CN1CCOC(C=[OH+])C1,O,811
C=CN1CC[OH+]C(C=O)C1,O,809

C=CN1CCOC(CC)C1:

ion formed,atom,proton affinity (kJ/mol)
C=C[NH+]1CCOC(CC)C1,N,923
C=CN1CC[OH+]C(CC)C1,O,828

C=CN1CCOC(CN)C1:

ion formed,atom,proton affinity (kJ/mol)
C=CN1CCOC(C[NH3+])C1,N,934
C=C[NH+]1CCOC(CN)C1,N,929

C=CN1CCOC(CO)C1:

ion formed,atom,proton affinity (kJ/mol)
C=C[NH+]1CCOC(CO)C1,N,919
C=CN1CC[OH+]C(CO)C1,O,839

C=CN1CCOC(Cl)C1:

ion formed,atom,proton affinity (kJ/mol)
C=C[NH+]1CCOC(Cl)C1,N,901
C=CN1CC[OH+]C(Cl)C1,O,776

C=CN1CCOC(F)C1:

ion formed,atom,proton affinity (kJ/mol)
C=C[NH+]1CCOC(F)C1,N,903
C=CN1CC[OH+]C(F)C1,O,773

C=CN1CCOC(N)C1:

ion formed,atom,proton affinity (kJ/mol)
C=C[NH+]1CCOC(N)C1,N,924
C=CN1CCOC([NH3+])C1,N,909

C=CN1CCOC(NC(C)=O)C1:

ion formed,atom,proton affinity (kJ/mol)
C=C[NH+]1CCOC(NC(C)=O)C1,N,967
C=CN1CCOC(NC(C)=[OH+])C1,O,918